Geometry and vibrations (computed, gas phase, Å, at the energy minimum)

**C#C[C@H](NCn1ncnn1)c1csnc1[P@](C)CC, C11H15N6PS**

34
C#C[C@H](NCn1ncnn1)c1csnc1[P@](C)CC
C 1.78 -3.72 1.03
C 1.09 -2.85 0.56
C 0.29 -1.77 -0.02
N 0.67 -1.56 -1.42
C 2.03 -1.28 -1.70
N 2.55 -0.04 -1.08
N 2.02 1.15 -1.29
C 2.73 1.90 -0.46
N 3.66 1.19 0.21
N 3.53 -0.05 -0.19
C 0.31 -0.53 0.86
C 1.10 -0.33 1.96
S 0.76 1.19 2.62
N -0.38 1.59 1.52
C -0.52 0.61 0.64
P -1.72 0.76 -0.74
C -1.42 2.51 -1.20
C -3.27 0.94 0.25
C -3.64 -0.36 0.95
H 2.37 -4.50 1.45
H -0.75 -2.12 -0.06
H 0.03 -0.90 -1.84
H 2.68 -2.07 -1.33
H 2.15 -1.17 -2.78
H 2.58 2.95 -0.34
H 1.84 -1.00 2.37
H -2.19 2.82 -1.91
H -1.45 3.16 -0.33
H -0.45 2.58 -1.68
H -3.13 1.75 0.96
H -4.05 1.23 -0.45
H -2.87 -0.65 1.67
H -3.77 -1.17 0.24
H -4.57 -0.25 1.51

Harmonic vibrations (cm^-1): 24, 31, 44, 61, 70, 82, 100, 113, 128, 130, 160, 168, 205, 213, 221, 242, 281, 291, 343, 358, 359, 380, 422, 465, 492, 527, 592, 648, 657, 674, 674, 687, 711, 718, 725, 741, 759, 772, 807, 829, 844, 883, 893, 901, 910, 921, 995, 997, 1020, 1021, 1046, 1070, 1075, 1097, 1160, 1164, 1196, 1209, 1239, 1271, 1281, 1285, 1314, 1318, 1343, 1355, 1357, 1378, 1395, 1414, 1415, 1463, 1468, 1482, 1484, 1494, 1506, 1511, 1523, 1532, 2181, 3032, 3034, 3037, 3045, 3084, 3097, 3108, 3114, 3130, 3139, 3160, 3243, 3290, 3461, 3518
Zero-point energy: 7.117 eV
Entropy at 298.15 K (vibrations below 60 cm^-1 counted as 60): 604.3 J/(mol K)
Rotational constants (GHz): 0.438, 0.290, 0.266

**CC[C@H]1C[C@H](C2CC2)CO1, C9H16O**

26
CC[C@H]1C[C@H](C2CC2)CO1
C -2.35 2.93 -0.15
C -2.00 1.55 0.38
C -0.52 1.39 0.66
C -0.12 -0.04 1.07
C 0.55 -0.60 -0.18
C 1.52 -1.72 0.08
C 1.02 -3.13 0.10
C 1.88 -2.65 -1.04
C 1.18 0.67 -0.74
O 0.21 1.68 -0.54
H -3.42 3.02 -0.35
H -1.80 3.13 -1.07
H -2.08 3.70 0.58
H -2.54 1.35 1.31
H -2.30 0.78 -0.34
H -0.22 2.11 1.43
H 0.60 -0.02 1.89
H -0.98 -0.62 1.40
H -0.21 -0.94 -0.88
H 2.31 -1.48 0.78
H 1.46 -3.82 0.81
H -0.03 -3.29 -0.10
H 1.40 -2.50 -1.99
H 2.90 -3.02 -1.10
H 2.11 0.90 -0.20
H 1.40 0.61 -1.81

Harmonic vibrations (cm^-1): 17, 76, 118, 122, 164, 224, 234, 293, 333, 421, 434, 480, 575, 702, 774, 785, 829, 834, 876, 908, 924, 939, 943, 996, 1024, 1046, 1049, 1064, 1074, 1093, 1131, 1136, 1137, 1158, 1203, 1206, 1224, 1225, 1275, 1284, 1299, 1310, 1323, 1345, 1354, 1391, 1414, 1418, 1449, 1474, 1483, 1498, 1504, 1517, 1519, 1525, 2979, 3006, 3025, 3029, 3041, 3051, 3070, 3106, 3109, 3112, 3135, 3141, 3144, 3148, 3228, 3241
Zero-point energy: 6.430 eV
Entropy at 298.15 K (vibrations below 60 cm^-1 counted as 60): 419.1 J/(mol K)
Rotational constants (GHz): 3.446, 0.653, 0.606

**CCO[C@H]1C[C@@H]1SC, C6H12OS**

20
CCO[C@H]1C[C@@H]1SC
C 2.34 -1.21 -1.49
C 1.44 -0.39 -0.60
O 0.36 0.08 -1.39
C -0.53 0.83 -0.63
C -1.94 0.87 -1.11
C -1.60 0.10 0.15
S -2.17 0.74 1.69
C -0.78 0.29 2.73
H 3.19 -1.58 -0.92
H 1.80 -2.06 -1.89
H 2.71 -0.61 -2.32
H 1.99 0.47 -0.18
H 1.06 -0.98 0.23
H -0.12 1.73 -0.18
H -2.16 0.28 -1.99
H -2.49 1.79 -1.01
H -1.59 -0.98 0.05
H -0.99 0.67 3.73
H -0.66 -0.79 2.78
H 0.14 0.75 2.36

Harmonic vibrations (cm^-1): 66, 74, 85, 122, 173, 194, 248, 287, 325, 353, 450, 493, 719, 751, 820, 828, 904, 920, 949, 975, 1010, 1017, 1066, 1085, 1104, 1128, 1160, 1190, 1210, 1237, 1276, 1304, 1354, 1383, 1411, 1440, 1474, 1487, 1489, 1493, 1509, 1532, 2992, 3028, 3040, 3051, 3118, 3127, 3131, 3137, 3143, 3151, 3155, 3251
Zero-point energy: 4.676 eV
Entropy at 298.15 K (vibrations below 60 cm^-1 counted as 60): 414.6 J/(mol K)
Rotational constants (GHz): 2.952, 0.926, 0.745

**O=CCC(=O)c1cccc(F)c1, C9H7FO2**

19
O=CCC(=O)c1cccc(F)c1
O -2.02 0.01 2.71
C -0.88 0.38 2.80
C -0.27 1.44 1.91
C 0.84 0.82 1.06
O 1.99 0.88 1.43
C 0.46 0.12 -0.20
C -0.87 -0.12 -0.54
C -1.17 -0.81 -1.72
C -0.15 -1.25 -2.55
C 1.16 -1.00 -2.18
F 2.15 -1.43 -2.99
C 1.49 -0.33 -1.02
H -0.19 -0.05 3.55
H -1.05 1.89 1.31
H 0.21 2.19 2.54
H -1.68 0.20 0.10
H -2.20 -1.00 -1.98
H -0.35 -1.78 -3.47
H 2.52 -0.16 -0.75

Harmonic vibrations (cm^-1): 36, 57, 76, 136, 187, 217, 247, 341, 407, 436, 474, 494, 532, 544, 600, 685, 706, 736, 809, 864, 908, 922, 929, 992, 999, 1018, 1060, 1077, 1110, 1163, 1186, 1243, 1271, 1300, 1320, 1348, 1414, 1470, 1485, 1524, 1638, 1656, 1732, 1780, 2960, 3078, 3153, 3200, 3213, 3220, 3223
Zero-point energy: 3.792 eV
Entropy at 298.15 K (vibrations below 60 cm^-1 counted as 60): 428.1 J/(mol K)
Rotational constants (GHz): 1.830, 0.569, 0.455

**O=[N+]([O-])[C@H]1Cc2sc(/C=N/[C@H]3CCCCN3)nc2NCN1CCO, C14H22N6O3S**

46
O=[N+]([O-])[C@H]1Cc2sc(/C=N/[C@H]3CCCCN3)nc2NCN1CCO
O -0.31 -3.50 -2.47
N 0.88 -3.25 -2.42
O 1.70 -3.88 -1.77
C 1.39 -2.06 -3.30
C 0.37 -0.93 -3.21
C 0.23 -0.31 -1.86
S -1.26 0.00 -1.08
C -0.42 0.91 0.12
C -1.12 1.54 1.23
N -2.38 1.42 1.34
C -3.07 2.06 2.45
C -4.05 1.06 3.06
C -4.86 1.73 4.17
C -3.94 2.39 5.19
C -2.94 3.32 4.50
N -2.18 2.65 3.44
N 0.88 0.96 -0.02
C 1.25 0.28 -1.14
N 2.58 0.18 -1.52
C 3.07 -1.17 -1.73
N 2.74 -1.71 -3.06
C 3.73 -2.64 -3.58
C 5.05 -1.98 -3.96
O 5.92 -1.75 -2.86
H 1.32 -2.49 -4.30
H 0.71 -0.18 -3.92
H -0.59 -1.32 -3.55
H -0.50 2.11 1.92
H -3.65 2.88 2.02
H -3.47 0.22 3.46
H -4.69 0.66 2.28
H -5.51 1.00 4.65
H -5.50 2.49 3.72
H -4.52 2.94 5.93
H -3.38 1.62 5.73
H -3.48 4.15 4.04
H -2.24 3.74 5.22
H -1.63 1.91 3.87
H 3.17 0.70 -0.89
H 4.15 -1.15 -1.67
H 2.68 -1.84 -0.96
H 3.92 -3.47 -2.89
H 3.31 -3.08 -4.49
H 5.54 -2.61 -4.71
H 4.85 -1.01 -4.41
H 6.25 -2.60 -2.56

Harmonic vibrations (cm^-1): 16, 23, 32, 35, 42, 52, 86, 97, 104, 131, 150, 169, 187, 210, 226, 243, 262, 264, 271, 297, 325, 334, 354, 363, 368, 403, 440, 449, 457, 483, 492, 520, 532, 535, 568, 583, 608, 619, 668, 702, 729, 737, 758, 801, 815, 823, 848, 864, 878, 906, 907, 924, 929, 951, 956, 979, 996, 1024, 1041, 1059, 1071, 1084, 1101, 1108, 1116, 1138, 1139, 1156, 1186, 1188, 1206, 1221, 1240, 1241, 1270, 1285, 1290, 1292, 1316, 1322, 1328, 1337, 1344, 1357, 1366, 1370, 1379, 1387, 1388, 1390, 1393, 1394, 1399, 1415, 1427, 1462, 1467, 1474, 1487, 1490, 1491, 1496, 1497, 1504, 1506, 1523, 1530, 1602, 1615, 1688, 2992, 2996, 3003, 3018, 3021, 3027, 3028, 3033, 3047, 3072, 3076, 3084, 3089, 3092, 3095, 3110, 3118, 3133, 3160, 3460, 3588, 3842
Zero-point energy: 10.364 eV
Entropy at 298.15 K (vibrations below 60 cm^-1 counted as 60): 662.3 J/(mol K)
Rotational constants (GHz): 0.571, 0.080, 0.075

**O=[N+]([O-])[C@H]1Cc2sc(/C=N/[C@@H]3CCCCN3)nc2NCN1CCO, C14H22N6O3S**

46
O=[N+]([O-])[C@H]1Cc2sc(/C=N/[C@@H]3CCCCN3)nc2NCN1CCO
O 0.24 1.49 -5.43
N 0.64 2.30 -4.61
O 1.44 3.19 -4.83
C 0.10 2.12 -3.15
C 0.79 0.86 -2.64
C 0.37 0.52 -1.24
S -0.09 -1.09 -0.81
C -0.32 -0.57 0.81
C -0.74 -1.50 1.85
N -0.93 -2.72 1.57
C -1.38 -3.68 2.60
C -1.13 -3.29 4.05
C 0.35 -3.32 4.40
C 0.96 -4.67 4.02
C 0.66 -4.98 2.56
N -0.79 -4.98 2.35
N -0.10 0.70 1.03
C 0.29 1.32 -0.13
N 0.51 2.69 -0.08
C 1.14 3.28 -1.25
N 0.27 3.28 -2.39
C -0.88 4.18 -2.33
C -1.03 4.96 -3.63
O 0.12 5.72 -3.92
H -0.96 1.91 -3.34
H 1.87 0.97 -2.72
H 0.52 0.05 -3.32
H -0.85 -1.05 2.84
H -2.46 -3.78 2.43
H -1.57 -2.32 4.28
H -1.66 -4.02 4.66
H 0.88 -2.53 3.86
H 0.49 -3.12 5.47
H 0.52 -5.45 4.64
H 2.04 -4.66 4.19
H 1.04 -5.96 2.30
H 1.17 -4.24 1.92
H -0.99 -5.24 1.40
H 0.83 3.01 0.82
H 2.07 2.77 -1.52
H 1.39 4.31 -1.01
H -1.80 3.64 -2.11
H -0.71 4.89 -1.52
H -1.27 4.28 -4.46
H -1.86 5.65 -3.54
H 0.83 5.09 -4.09

Harmonic vibrations (cm^-1): 15, 20, 28, 38, 51, 63, 66, 103, 121, 139, 150, 166, 182, 198, 222, 246, 259, 282, 299, 313, 341, 344, 367, 403, 408, 419, 446, 452, 472, 476, 514, 519, 531, 544, 574, 585, 644, 661, 681, 712, 725, 752, 764, 787, 798, 819, 824, 847, 873, 880, 884, 901, 917, 935, 973, 981, 990, 1005, 1056, 1070, 1077, 1082, 1086, 1100, 1115, 1131, 1136, 1165, 1195, 1197, 1208, 1212, 1217, 1266, 1273, 1279, 1289, 1293, 1311, 1318, 1329, 1332, 1345, 1350, 1365, 1369, 1374, 1389, 1393, 1394, 1395, 1406, 1415, 1419, 1434, 1443, 1483, 1486, 1489, 1495, 1500, 1502, 1506, 1515, 1517, 1526, 1530, 1604, 1613, 1689, 2964, 2993, 3003, 3033, 3039, 3039, 3042, 3054, 3059, 3069, 3081, 3083, 3088, 3092, 3097, 3097, 3111, 3114, 3122, 3527, 3604, 3775
Zero-point energy: 10.383 eV
Entropy at 298.15 K (vibrations below 60 cm^-1 counted as 60): 657.4 J/(mol K)
Rotational constants (GHz): 0.652, 0.080, 0.076